# Computed bond dissociation enthalpies (isolated molecules, 298.15 K, ±2 kJ/mol)

## C=CC(C)(C)CC(=O)O

bond: radicals formed | bond dissociation enthalpy (kJ/mol)
C-C: C=C[C](C)C + [CH2]C(=O)O | 285
C-C: C=C[C](C)CC(=O)O + [CH3] (methyl radical) | 305
C-C: [CH2]C(C)(C)C=C + O=[C]O | 387
C-H: C=CC(C)(C)[CH]C(=O)O + [H] (hydrogen atom) | 396
C-C: [CH]=C (vinyl radical) + C[C](C)CC(=O)O | 403
C-H: [CH2]C(C)(C=C)CC(=O)O + [H] (hydrogen atom) | 429
C-H: C=[C]C(C)(C)CC(=O)O + [H] (hydrogen atom) | 452
C-O: C=CC(C)(C)C[C]=O + [OH] (hydroxyl radical) | 455
O-H: C=CC(C)(C)CC([O])=O + [H] (hydrogen atom) | 456
C-H: [CH]=CC(C)(C)CC(=O)O + [H] (hydrogen atom) | 462

## C=CC(C)(C)CC(=O)OC

C-C: C=C[C](C)C + [CH2]C(=O)OC | 287
C-C: C=C[C](C)CC(=O)OC + [CH3] (methyl radical) | 306
C-O: C=CC(C)(C)CC([O])=O + [CH3] (methyl radical) | 366
C-C: [CH2]C(C)(C)C=C + CO[C]=O | 393
C-H: C=CC(C)(C)[CH]C(=O)OC + [H] (hydrogen atom) | 398
C-C: [CH]=C (vinyl radical) + COC(=O)C[C](C)C | 405
C-H: [CH2]OC(=O)CC(C)(C)C=C + [H] (hydrogen atom) | 416
C-O: C=CC(C)(C)C[C]=O + C[O] (methoxy radical) | 419
C-H: [CH2]C(C)(C=C)CC(=O)OC + [H] (hydrogen atom) | 429
C-H: C=[C]C(C)(C)CC(=O)OC + [H] (hydrogen atom) | 452
C-H: [CH]=CC(C)(C)CC(=O)OC + [H] (hydrogen atom) | 464

## C=CC(C)(C)CC(C)=O

C-C: C=C[C](C)C + [CH2]C(C)=O | 276
C-C: C=C[C](C)CC(C)=O + [CH3] (methyl radical) | 300
C-C: [CH2]C(C)(C)C=C + C[C]=O (acetyl radical) | 348
C-C: C=CC(C)(C)C[C]=O + [CH3] (methyl radical) | 351
C-H: C=CC(C)(C)[CH]C(C)=O + [H] (hydrogen atom) | 387
C-C: [CH]=C (vinyl radical) + C[C](C)CC(C)=O | 401
C-H: [CH2]C(=O)CC(C)(C)C=C + [H] (hydrogen atom) | 404
C-H: [CH2]C(C)(C=C)CC(C)=O + [H] (hydrogen atom) | 428
C-H: C=[C]C(C)(C)CC(C)=O + [H] (hydrogen atom) | 450
C-H: [CH]=CC(C)(C)CC(C)=O + [H] (hydrogen atom) | 465

## C=CC(C)(C)CC(N)=O

C-C: C=C[C](C)C + [CH2]C(N)=O | 290
C-C: C=C[C](C)CC(N)=O + [CH3] (methyl radical) | 301
C-C: [CH2]C(C)(C)C=C + N[C]=O | 367
C-H: C=CC(C)(C)[CH]C(N)=O + [H] (hydrogen atom) | 401
C-C: [CH]=C (vinyl radical) + C[C](C)CC(N)=O | 407
C-N: C=CC(C)(C)C[C]=O + [NH2] (amino radical) | 413
C-H: [CH2]C(C)(C=C)CC(N)=O + [H] (hydrogen atom) | 431
C-H: C=[C]C(C)(C)CC(N)=O + [H] (hydrogen atom) | 450
C-H: [CH]=CC(C)(C)CC(N)=O + [H] (hydrogen atom) | 465
N-H: C=CC(C)(C)CC([NH])=O + [H] (hydrogen atom) | 467

## C=CC(C)(C)CC1CC1

C-C: C=C[C](C)C + [CH2]C1CC1 | 291
C-C: C=C[C](C)CC1CC1 + [CH3] (methyl radical) | 307
C-H: C=CC(C)(C)[CH]C1CC1 + [H] (hydrogen atom) | 407
C-C: [CH]=C (vinyl radical) + C[C](C)CC1CC1 | 409
C-C: [CH2]C(C)(C)C=C + [CH]1CC1 | 414
C-H: [CH2]C(C)(C=C)CC1CC1 + [H] (hydrogen atom) | 429
C-H: C=CC(C)(C)C[C]1CC1 + [H] (hydrogen atom) | 444
C-H: C=[C]C(C)(C)CC1CC1 + [H] (hydrogen atom) | 450
C-H: C=CC(C)(C)CC1[CH]C1 + [H] (hydrogen atom) | 454
C-H: [CH]=CC(C)(C)CC1CC1 + [H] (hydrogen atom) | 464

## C=CC(C)(C)CC=O

C-C: C=C[C](C)C + [CH2]C=O | 272
C-C: C=C[C](C)CC=O + [CH3] (methyl radical) | 305
C-C: [CH2]C(C)(C)C=C + [CH]=O (formyl radical) | 349
C-H: C=CC(C)(C)C[C]=O + [H] (hydrogen atom) | 372
C-H: C=CC(C)(C)[CH]C=O + [H] (hydrogen atom) | 383
C-C: [CH]=C (vinyl radical) + C[C](C)CC=O | 403
C-H: [CH2]C(C)(C=C)CC=O + [H] (hydrogen atom) | 431
C-H: C=[C]C(C)(C)CC=O + [H] (hydrogen atom) | 451
C-H: [CH]=CC(C)(C)CC=O + [H] (hydrogen atom) | 463

## C=CC(C)(C)CCN

C-C: C=C[C](C)CCN + [CH3] (methyl radical) | 301
C-C: C=C[C](C)C + [CH2]CN | 301
C-C: [CH2]C(C)(C)C=C + [CH2]N | 343
C-N: [CH2]CC(C)(C)C=C + [NH2] (amino radical) | 353
C-H: C=CC(C)(C)C[CH]N + [H] (hydrogen atom) | 382
C-C: [CH]=C (vinyl radical) + C[C](C)CCN | 406
C-H: C=CC(C)(C)[CH]CN + [H] (hydrogen atom) | 415
N-H: C=CC(C)(C)CC[NH] + [H] (hydrogen atom) | 415
C-H: [CH2]C(C)(C=C)CCN + [H] (hydrogen atom) | 428
C-H: C=[C]C(C)(C)CCN + [H] (hydrogen atom) | 450
C-H: [CH]=CC(C)(C)CCN + [H] (hydrogen atom) | 463

## C=CC(C)(C)CCc1ccccc1

C-C: C=C[C](C)CCc1ccccc1 + [CH3] (methyl radical) | 304
C-C: C=C[C](C)C + [CH2]Cc1ccccc1 | 305
C-C: [CH2]C(C)(C)C=C + [CH2]c1ccccc1 (benzyl radical) | 326
C-H: C=CC(C)(C)C[CH]c1ccccc1 + [H] (hydrogen atom) | 370
C-C: [CH]=C (vinyl radical) + C[C](C)CCc1ccccc1 | 406
C-H: C=CC(C)(C)[CH]Cc1ccccc1 + [H] (hydrogen atom) | 416
C-C: [CH2]CC(C)(C)C=C + [c]1ccccc1 (phenyl radical) | 428
C-H: [CH2]C(C)(C=C)CCc1ccccc1 + [H] (hydrogen atom) | 428
C-H: C=[C]C(C)(C)CCc1ccccc1 + [H] (hydrogen atom) | 450
C-H: [CH]=CC(C)(C)CCc1ccccc1 + [H] (hydrogen atom) | 464
C-H: C=CC(C)(C)CCc1c[c]ccc1 + [H] (hydrogen atom) | 470
C-H: C=CC(C)(C)CCc1[c]cccc1 + [H] (hydrogen atom) | 470
C-H: C=CC(C)(C)CCc1cc[c]cc1 + [H] (hydrogen atom) | 472